## Reaction energies (calculated, isolated molecules, 298.15 K, ±0.03 eV)

reaction: reaction enthalpy (eV)
C#Cc1ncc(Cl)c(SC)n1 + Cl (hydrogen chloride) -> C#Cc1nccc(SC)n1 + ClCl (chlorine): 1.201
C=Cc1nccc(SC)n1 -> C#Cc1nccc(SC)n1 + [H][H] (hydrogen): 2.020
C#Cc1ncc([N+](=O)[O-])c(SC)n1 + O (water) -> C#Cc1nccc(SC)n1 + O[N+](=O)[O-] (nitric acid): 1.071
C#Cc1nccc(S(C)=O)n1 + O (water) -> C#Cc1nccc(SC)n1 + OO (hydrogen peroxide): 2.017
C#Cc1nc(Cl)cc(SC)n1 + Cl (hydrogen chloride) -> C#Cc1nccc(SC)n1 + ClCl (chlorine): 1.309
C#C (acetylene) + CSc1ccnc(C)n1 -> C#Cc1nccc(SC)n1 + C (methane): -0.086
C#Cc1nc(SC)cc([N+](=O)[O-])n1 + O (water) -> C#Cc1nccc(SC)n1 + O[N+](=O)[O-] (nitric acid): 1.133
C#Cc1nccc(SCCl)n1 + Cl (hydrogen chloride) -> C#Cc1nccc(SC)n1 + ClCl (chlorine): 1.091
CC(C)(C)c1nccc(C(C)(C)Cl)n1 -> C=C(C)c1ccnc(C(C)(C)C)n1 + Cl (hydrogen chloride): 0.640
CC(C)c1ccnc(C(C)(C)C)n1 -> C=C(C)c1ccnc(C(C)(C)C)n1 + [H][H] (hydrogen): 1.197
C=C(C)c1ccnc(C(C)(C)CCl)n1 + Cl (hydrogen chloride) -> C=C(C)c1ccnc(C(C)(C)C)n1 + ClCl (chlorine): 1.268
C=C(C)c1ccnc(C)n1 + CC(C)C (isobutane) -> C=C(C)c1ccnc(C(C)(C)C)n1 + C (methane): -0.187
CC(C)(C)c1nccc(C(C)(Br)CBr)n1 -> C=C(C)c1ccnc(C(C)(C)C)n1 + BrBr (bromine): 1.139
C=C(C)c1nc(C(C)(C)C)ncc1Cl + Cl (hydrogen chloride) -> C=C(C)c1ccnc(C(C)(C)C)n1 + ClCl (chlorine): 1.088
CC(CBr)c1ccnc(C(C)(C)C)n1 -> C=C(C)c1ccnc(C(C)(C)C)n1 + Br (hydrogen bromide): 0.641
C=C(C)c1nc(C(C)(C)C)ncc1[N+](=O)[O-] + O (water) -> C=C(C)c1ccnc(C(C)(C)C)n1 + O[N+](=O)[O-] (nitric acid): 0.969
C=C(C)c1cc([N+](=O)[O-])nc(CC)n1 + O (water) -> C=C(C)c1ccnc(CC)n1 + O[N+](=O)[O-] (nitric acid): 1.209
C=C(C)c1nc(CC)ncc1Cl + Cl (hydrogen chloride) -> C=C(C)c1ccnc(CC)n1 + ClCl (chlorine): 1.086
C=C(C)c1ccnc(CCCl)n1 + Cl (hydrogen chloride) -> C=C(C)c1ccnc(CC)n1 + ClCl (chlorine): 1.246
CCc1nccc(C(C)CBr)n1 -> C=C(C)c1ccnc(CC)n1 + Br (hydrogen bromide): 0.641
CCc1nccc(C(C)C)n1 -> C=C(C)c1ccnc(CC)n1 + [H][H] (hydrogen): 1.202
CCc1nccc(C(C)(C)Br)n1 -> C=C(C)c1ccnc(CC)n1 + Br (hydrogen bromide): 0.678
CCc1nccc(C(C)CCl)n1 -> C=C(C)c1ccnc(CC)n1 + Cl (hydrogen chloride): 0.546
CCc1nccc(C(C)(Br)CBr)n1 -> C=C(C)c1ccnc(CC)n1 + BrBr (bromine): 1.138